# Acidities (calculated, isolated molecules, 298.15 K, machine-learned potential, ±1.8 kJ/mol)

## CS(=O)(=O)CN=C=O

ion formed: atom, deprotonation enthalpy (kJ/mol)
- CS(=O)(=O)[CH-]N=C=O: C, 1482
- [CH2-]S(=O)(=O)CN=C=O: C, 1490

## CS(=O)CN=C=O

- CS(=O)[CH-]N=C=O: C, 1513
- [CH2-]S(=O)CN=C=O: C, 1519

## N#CCN=C=O

- N#C[CH-]N=C=O: C, 1484

## NC(=O)CN=C=O

- [NH-]C(=O)CN=C=O: N, 1454
- NC(=O)[CH-]N=C=O: C, 1504